**Computed isomers (gas phase, 298.15 K)**

C11H12N4O4 (±1.2 kJ/mol):

isomer: enthalpy above the lowest of these (kJ/mol)
- C#Cc1cnnc(NC(=O)[C@H]2C[C@](CO)(OC)O2)n1: 0.0
- C#Cc1cnnc(NC(=O)[C@H]2C[C@@](CO)(OC)O2)n1: 5.0

C8H10ClP (±1.9 kJ/mol):

- CP(C)c1cccc(Cl)c1: 0.0
- CP(C)c1ccc(Cl)cc1: 0.5
- CP(C)c1ccccc1Cl: 1.0
- ClC[P@H]Cc1ccccc1: 23.1

C11H14FN2O4P (±3 kJ/mol):

- COc1nc(NC(C)=O)c(F)c(P(C)C)c1C(=O)O: 0.0
- C[P@](CC=O)O[C@H](C(=O)[C@H](F)NO)c1ccncc1: 250.5

C9H13F3O (±1 kJ/mol):

- C=C(C)[C@H]1CC[C@H](OC(F)(F)F)C1: 0.0
- C=C(C)[C@H]1CC[C@@H](OC(F)(F)F)C1: 1.6

C10H13N3O2 (±1 kJ/mol):

- N[C@H]1CC[C@H](OC(=O)c2cnccn2)C1: 0.0
- N[C@H]1CC[C@@H](OC(=O)c2cnccn2)C1: 2.1

C10H15NO2 (±2 kJ/mol):

- CC(=O)NC/C=C\C(=O)CC1CC1: 0.0
- COC/C=C/N(C)Cc1ccco1: 113.5

C10H15NO (±0.9 kJ/mol):

- COC[C@H]1C=CCC[C@@H]1CC#N: 0.0
- COC[C@H]1C=CCC[C@H]1CC#N: 0.7

C7H14N2O (±0.8 kJ/mol):

- C1C[C@H]2CNCO[C@@H]2CN1: 0.0
- C1C[C@H]2CNCO[C@H]2CN1: 34.7